Calculated electron affinities of radicals (isolated molecules, 298.15 K, from a machine-learned potential, ±2 kJ/mol):

radical: anion, electron affinity (kJ/mol)
O=C[C]1CCCS1: O=C[C-]1CCCS1, 145
O=C[C]1CCCSCC1: O=C[C-]1CCCSCC1, 164
O=C[C]1CCCCOC1: O=C[C-]1CCCCOC1, 177
O=C[C]1CC2SCOC12: O=C[C-]1CC2SCOC12, 219